Bond lengths and angles of CCc1cccc(S(=O)(=O)Nc2cc(CC)c(C#N)c(C)n2)c1 (calculated, gas phase, atoms numbered as in the SMILES, hydrogens last)

bond	length (Å)
C1-C2	1.529
C2-C3	1.503
C3:C4	1.394
C4:C5	1.393
C5:C6	1.387
C6:C7	1.392
C7-S8	1.758
S8=O9	1.424
S8=O10	1.423
S8-N11	1.660
N11-C12	1.404
C12:C13	1.393
C13:C14	1.385
C14-C15	1.500
C15-C16	1.530
C14:C17	1.402
C17-C18	1.430
C18#N19	1.159
C17:C20	1.402
C20-C21	1.497
C20:N22	1.333
C7:C23	1.390
C23:C3	1.395
N22:C12	1.333

angle	value (degrees)
C1-C2-C3	111.5
C2-C3-C4	121.6
C2-C3-C23	119.9
C4-C3-C23	118.4
C3-C4-C5	121.3
C4-C5-C6	120.3
C5-C6-C7	118.5
C6-C7-S8	119.2
C6-C7-C23	121.6
S8-C7-C23	119.1
C7-S8-O9	108.2
C7-S8-O10	109.3
C7-S8-N11	103.9
O9-S8-O10	122.2